Reaction energies, computed (isolated molecules, 298.15 K, ±3 kJ/mol)

{"reaction": "O=C(O)c1cccc(C(=O)CBr)c1 + N ⇌ NCC(=O)c1cccc(C(=O)O)c1 + Br", "type": "exchange of bromine for amino", "heat_of_reaction_kj_per_mol": 7, "gibbs_energy_of_reaction_kj_per_mol": 6}
{"reaction": "OCCSCCCl + OO ⇌ O=S(CCO)CCCl + O", "type": "oxidation of the sulfur atom with hydrogen peroxide", "heat_of_reaction_kj_per_mol": -218, "gibbs_energy_of_reaction_kj_per_mol": -210}
{"reaction": "CCc1nc(Br)co1 + ClCl ⇌ CCc1nc(Br)c(Cl)o1 + Cl", "type": "chlorination of the aromatic ring", "heat_of_reaction_kj_per_mol": -104, "gibbs_energy_of_reaction_kj_per_mol": -101}
{"reaction": "CSCSC[N+](=O)[O-] + OO ⇌ CSCS(=O)C[N+](=O)[O-] + O", "type": "oxidation of the sulfur atom with hydrogen peroxide", "heat_of_reaction_kj_per_mol": -196, "gibbs_energy_of_reaction_kj_per_mol": -190}
{"reaction": "NC1COC(=O)C1C(F)(F)F + ClCl ⇌ NC1(Cl)COC(=O)C1C(F)(F)F + Cl", "type": "chlorination of a saturated carbon", "heat_of_reaction_kj_per_mol": -126, "gibbs_energy_of_reaction_kj_per_mol": -122}